Elephant cut from different solids and heated, 1.5 ps at each temperature, computed

cut from: silicon, silicon carbide, zinc oxide, germanium, gallium nitride, diamond, zinc sulfide
atoms: H66Si86, C48H76Si45, Zn27O27, Ge100H78, Ga28N28, C86H78, Zn27S27
300 K: holds its shape, holds its shape, bends but holds, holds its shape, bends but holds, holds its shape, bends but holds
700 K: holds its shape, holds its shape, bends but holds, holds its shape, bends but holds, holds its shape, bends but holds
1100 K: holds its shape, holds its shape, rearranges, holds its shape, bends but holds, holds its shape, rearranges
1600 K: holds its shape, holds its shape, loses its order, holds its shape, loses a piece, holds its shape, bends but holds
2200 K: holds its shape, holds its shape, loses its order and draws into a ball, loses a piece, loses a piece, holds its shape, rearranges

* * *

Pyramid cut from germanium, Ge63H58, heated, 1.5 ps at each temperature

| temperature (K) | bonds left from before heating | pieces | outcome |
| --- | --- | --- | --- |
| 300 | 100% | 1 | holds its shape |
| 700 | 100% | 1 | holds its shape |
| 1100 | 100% | 1 | holds its shape |
| 1600 | 100% | 1 | holds its shape |
| 2200 | 97% | 2 | loses a piece |

Pieces at the end of 2200 K: Ge63H57 and H

* * *

Spider cut from germanium, Ge38H38, heated, 1.5 ps at each temperature

temperature (K),bonds left from before heating,pieces,outcome
300,100%,1,holds its shape
700,100%,1,holds its shape
1100,100%,1,holds its shape
1600,100%,1,holds its shape
2200,98%,1,holds its shape